## Effects of one substituent, computed (gas phase, 298.15 K, from a machine-learned potential, ±2 kJ/mol)

### Addition of methanol to the carbonyl group with CO

substituent	molecule	product	reaction enthalpy (kJ/mol)
cyclobutyl	O=C1CCCC1C1CCC1	COC1(O)CCCC1C1CCC1	-30
2-thienyl	O=C1CCCC1c1cccs1	COC1(O)CCCC1c1cccs1	-41
fluoromethyl	O=C1CCCC1CF	COC1(O)CCCC1CF	-35
4-(trifluoromethyl)phenyl	O=C1CCCC1c1ccc(C(F)(F)F)cc1	COC1(O)CCCC1c1ccc(C(F)(F)F)cc1	-39
4-methoxyphenyl	COc1ccc(C2CCCC2=O)cc1	COc1ccc(C2CCCC2(O)OC)cc1	-39
tert-butyl	CC(C)(C)C1CCCC1=O	COC1(O)CCCC1C(C)(C)C	-17
4-methylphenyl	Cc1ccc(C2CCCC2=O)cc1	COC1(O)CCCC1c1ccc(C)cc1	-39
chloromethyl	O=C1CCCC1CCl	COC1(O)CCCC1CCl	-36

### Bond dissociation enthalpy

substituent	molecule	product	bond dissociation enthalpy (kJ/mol)
amino	CC(=O)c1ccc2c(N)c[nH]c2c1	CC(=O)c1[c]c2[nH]cc(N)c2cc1 + [H]	473
hydroxy	CC(=O)c1ccc2c(O)c[nH]c2c1	CC(=O)c1[c]c2[nH]cc(O)c2cc1 + [H]	473
isopropyl	CC(=O)c1ccc2c(C(C)C)c[nH]c2c1	CC(=O)c1[c]c2[nH]cc(C(C)C)c2cc1 + [H]	472
nitro	CC(=O)c1ccc2c([N+](=O)[O-])c[nH]c2c1	CC(=O)c1[c]c2[nH]cc([N+](=O)[O-])c2cc1 + [H]	477
dimethylamino	CC(=O)c1ccc2c(N(C)C)c[nH]c2c1	CC(=O)c1[c]c2[nH]cc(N(C)C)c2cc1 + [H]	473
ethynyl	C#Cc1c[nH]c2cc(C(C)=O)ccc12	C#Cc1c[nH]c2[c]c(C(C)=O)ccc12 + [H]	474
methylthio	CSc1c[nH]c2cc(C(C)=O)ccc12	CSc1c[nH]c2[c]c(C(C)=O)ccc12 + [H]	473
mercapto	CC(=O)c1ccc2c(S)c[nH]c2c1	CC(=O)c1[c]c2[nH]cc(S)c2cc1 + [H]	474

### Proton affinity

substituent	molecule	product	proton affinity (kJ/mol)
methyl	CON1CCC(C)C1	CO[NH+]1CCC(C)C1	936
formyl	CON1CCC(C=O)C1	CO[NH+]1CCC(C=O)C1	933
ethyl	CCC1CCN(OC)C1	CCC1CC[NH+](OC)C1	937
nitro	CON1CCC([N+](=O)[O-])C1	CO[NH+]1CCC([N+](=O)[O-])C1	898
trifluoromethyl	CON1CCC(C(F)(F)F)C1	CO[NH+]1CCC(C(F)(F)F)C1	897
cyclopropyl	CON1CCC(C2CC2)C1	CO[NH+]1CCC(C2CC2)C1	938
bromo	CON1CCC(Br)C1	CO[NH+]1CCC(Br)C1	916
hydroxymethyl	CON1CCC(CO)C1	CO[NH+]1CCC(CO)C1	961